Deprotonation enthalpies of C=CCOC(=O)CC#N, computed (gas phase, 298.15 K, machine-learned potential, ±0.5 kcal/mol)

ion formed	atom	deprotonation enthalpy (kcal/mol)
C=CCOC(=O)[CH-]C#N	C	338.4